Calculated positions (Å) and forces (eV/Å, ±0.009), distorted molecules. Atoms in the order of the SMILES, hydrogens last

O=C[C@@H](CCO)Cc1ccccc1:

Energy above the relaxed shape: 10.542 eV

atom,x (Å),y (Å),z (Å),Fx (eV/Å),Fy (eV/Å),Fz (eV/Å)
O1,-2.202,0.165,2.139,0.682,-0.827,-0.336
C2,-1.523,-0.063,1.142,-2.074,-2.914,0.411
C3,-0.824,0.978,0.485,1.572,-2.615,-7.417
C4,-0.892,2.235,1.008,-0.504,7.089,1.882
C5,0.278,2.468,2.144,-1.946,6.984,-6.623
O6,0.325,1.745,3.175,-3.447,-6.657,4.852
C7,0.827,0.569,0.085,-10.243,-7.688,4.585
C8,0.461,-0.734,-0.989,6.185,2.211,16.084
C9,0.273,-0.625,-2.177,-3.618,0.894,-13.524
C10,0.271,-1.723,-3.023,0.628,-1.637,1.891
C11,0.614,-2.922,-2.333,-1.029,-5.795,-6.582
C12,1.113,-3.211,-1.178,1.239,5.341,5.846
C13,1.159,-1.703,-0.396,0.426,-9.896,2.258
H14,-1.576,-1.104,0.541,0.178,1.862,1.525
H15,-1.549,0.979,-0.642,2.099,-0.291,2.660
H16,-0.670,3.099,0.079,-0.600,-2.289,2.934
H17,-2.010,2.499,1.516,3.048,-0.601,-1.326
H18,-0.135,3.468,2.386,0.906,0.450,0.235
H19,1.266,2.654,1.644,-0.741,-0.504,0.386
H20,-0.648,1.301,3.218,3.272,1.199,0.473
H21,1.196,1.165,-0.492,4.347,7.404,-5.643
H22,1.143,0.425,1.131,0.845,-0.633,-1.175
H23,-0.117,0.266,-2.570,-0.222,1.430,-0.661
H24,0.019,-1.834,-4.059,-0.174,0.634,-0.174
H25,0.578,-4.108,-2.879,-0.463,3.670,0.262
H26,1.340,-4.199,-0.721,-0.045,1.174,-0.514
H27,1.370,-2.020,0.732,-0.322,2.002,-2.309

Bond to hydrogen, length, relaxed length, force on H away from its neighbour:
C2–H14 1.203 1.103 -2.381
C3–H15 1.340 1.096 -3.373
C4–H16 1.288 1.093 -3.755
C4–H17 1.256 1.091 -3.376
C5–H18 1.109 1.094 0.120
C5–H19 1.123 1.090 -0.907
O6–H20 1.070 0.962 -3.453
C7–H21 0.908 1.093 10.213
C7–H22 1.102 1.089 -0.790
C9–H23 1.049 1.083 1.545
C10–H24 1.072 1.081 0.143
C11–H25 1.306 1.080 -3.429
C12–H26 1.112 1.081 -1.264
C13–H27 1.191 1.083 -2.778

[N-]=[N+]=CC(=O)CBr:

Energy above the relaxed shape: 2.491 eV

atom,x (Å),y (Å),z (Å),Fx (eV/Å),Fy (eV/Å),Fz (eV/Å)
N1,-1.850,-2.514,1.149,-1.285,-1.180,1.400
N2,-1.076,-1.880,0.697,3.054,2.350,-3.873
C3,-0.212,-0.990,-0.115,-2.743,-3.029,2.443
C4,-0.353,0.302,0.434,11.780,-5.903,-16.186
O5,-0.835,0.750,1.264,-10.011,7.389,15.624
C6,0.691,1.245,-0.332,2.487,1.633,1.998
Br7,1.417,0.867,-2.066,-0.044,-0.354,-0.411
H8,0.359,-1.437,-0.924,-0.348,0.147,0.559
H9,0.273,2.261,-0.408,-0.012,-0.505,0.102
H10,1.707,1.378,0.379,-2.879,-0.549,-1.656

Bond to hydrogen, length, relaxed length, force on H away from its neighbour:
C3–H8 1.086 1.073 -0.660
C6–H9 1.101 1.082 -0.468
C6–H10 1.247 1.085 -3.348